**Geometry (calculated, isolated molecules, Å, at the energy minimum)**

**O=C(Cc1ccccc1)OCCCO, C11H14O3**

Rotational constants (GHz): 1.049, 0.474, 0.435

28
O=C(Cc1ccccc1)OCCCO C11H14O3
C 2.47 -0.41 -1.34
C 1.61 0.48 0.68
H -0.08 -1.30 -0.47
H -3.13 -0.71 2.23
O 1.24 -2.87 -0.17
C -2.70 1.57 -0.24
C -0.66 1.30 1.04
C 0.53 -2.02 -1.04
H 3.10 0.09 -2.08
C 1.44 -1.28 -2.01
O 1.95 -0.50 1.30
H -0.76 -0.13 2.64
H 1.07 2.54 0.78
O 1.84 0.67 -0.62
H -3.23 2.05 -1.04
H 1.02 1.66 2.33
C 0.80 1.60 1.27
H 0.83 -0.68 -2.69
H 1.98 -2.02 -2.61
H 3.10 -0.98 -0.66
C -1.31 0.35 1.84
C -1.37 1.90 0.00
H -4.37 0.37 0.38
C -3.33 0.63 0.56
H -0.87 2.63 -0.63
C -2.64 0.02 1.60
H -0.16 -2.65 -1.60
H 1.62 -2.31 0.52

**O=C(Cc1ccccc1)OCCc1ccccc1, C16H16O2**

Rotational constants (GHz): 0.538, 0.391, 0.261

34
O=C(Cc1ccccc1)OCCc1ccccc1 C16H16O2
C -0.36 -1.61 -2.84
C 1.80 0.70 -2.12
H -3.00 0.54 2.10
C -0.38 -1.38 -0.45
H -1.90 -0.94 3.74
H -2.18 -2.32 -3.74
H 2.84 1.02 -2.21
H 1.88 0.87 2.81
H -1.67 2.17 0.81
C -2.35 -2.16 -1.60
C 0.19 1.64 1.74
C 0.81 0.80 2.67
C -1.19 1.53 1.54
H -3.38 -2.51 -1.58
H 0.55 -0.78 4.10
H 0.16 -1.53 -3.79
C -1.31 -0.23 3.18
C -1.70 -1.82 -0.42
H 0.37 3.31 0.40
C 1.85 1.84 -0.06
O 1.14 1.55 -1.16
H 2.29 -1.33 -2.44
O 2.99 1.48 0.13
C -1.94 0.61 2.26
H 1.70 3.16 1.58
C 1.02 2.61 0.93
H 1.27 0.88 -3.05
C 0.30 -1.27 -1.66
C 1.72 -0.76 -1.71
H 0.11 -1.11 0.47
C 0.06 -0.13 3.38
C -1.68 -2.05 -2.81
H -2.21 -1.90 0.53
H 2.20 -0.88 -0.74

**O=C(Cc1ccccc1)OCCl, C9H9ClO2**

Rotational constants (GHz): 1.282, 0.511, 0.448

21
O=C(Cc1ccccc1)OCCl C9H9ClO2
Cl -0.28 -3.49 -0.30
C -0.77 0.85 -1.25
H -1.81 1.10 -1.04
O 0.06 -0.99 -2.58
C -0.53 0.90 1.26
C -0.70 -0.57 -1.75
H -0.23 0.92 3.39
H -0.39 1.49 -2.03
C 0.24 0.98 2.41
H 3.29 1.35 0.98
H 2.22 1.21 3.21
C 0.06 0.98 0.01
C 1.62 1.15 2.32
H 1.91 1.19 -1.06
H -2.46 -3.16 -1.09
H -1.60 0.76 1.34
C 1.44 1.14 -0.09
H -1.21 -2.92 -2.37
O -1.59 -1.36 -1.08
C -1.50 -2.73 -1.34
C 2.22 1.22 1.06

**O=C(Cc1ccccc1)OCF, C9H9FO2**

Rotational constants (GHz): 2.146, 0.474, 0.440

21
O=C(Cc1ccccc1)OCF C9H9FO2
F 1.41 4.22 -0.15
H 0.63 -1.54 -1.78
C 1.56 2.98 0.42
C -1.25 -1.78 1.59
O 1.40 1.59 -1.83
C -0.46 -2.84 1.16
H -0.38 -3.74 1.76
H -1.96 0.20 1.14
C -1.35 -0.63 0.81
O 0.44 2.20 0.13
C -0.77 0.71 -1.25
C -0.68 -0.54 -0.41
H -1.63 1.31 -0.95
H 2.46 2.53 0.02
C 0.21 -2.76 -0.06
C 0.10 -1.61 -0.84
H -0.84 0.47 -2.30
C 0.48 1.54 -1.07
H -1.78 -1.84 2.53
H 0.82 -3.58 -0.40
H 1.58 3.11 1.49

**O=C(Cc1ccccc1)OCc1ccc(Cl)cc1, C15H13ClO2**

Rotational constants (GHz): 0.531, 0.347, 0.254

31
O=C(Cc1ccccc1)OCc1ccc(Cl)cc1 C15H13ClO2
C 1.36 2.04 0.03
H 3.48 1.72 0.13
H 1.13 -0.13 3.21
C -0.57 -0.13 -2.98
H 3.33 0.33 2.18
C -1.44 -0.72 -2.07
C 0.80 -0.30 -2.82
H -1.21 0.09 3.26
H -1.89 1.58 2.57
C 2.52 1.52 0.59
O -2.88 0.34 0.54
C -1.32 0.68 2.35
C -0.95 -1.50 -1.02
H -1.65 -3.10 0.23
H 0.82 -2.24 -0.06
H -0.94 0.48 -3.79
H -0.78 2.18 0.17
O -1.63 -1.38 1.27
C -2.07 -0.11 1.31
H 1.41 2.64 -0.88
Cl 1.89 0.47 -3.91
C 0.43 -1.67 -0.89
C 0.03 1.01 1.77
C 1.20 0.49 2.32
C 2.44 0.74 1.74
C -1.87 -2.06 0.02
C 1.31 -1.07 -1.78
C 0.12 1.79 0.61
H -2.91 -1.95 -0.27
H -2.50 -0.56 -2.16
H 2.38 -1.18 -1.67

**O=C(Cc1ccco1)OC[C@@H]1CO1, C9H10O4**

Rotational constants (GHz): 1.391, 0.504, 0.398

23
O=C(Cc1ccco1)OC[C@@H]1CO1 C9H10O4
H -1.37 -1.02 3.97
H -1.20 -0.35 -0.56
O -1.21 -1.36 1.88
H 1.25 -2.27 1.65
H 1.99 1.70 -1.67
C -2.13 0.80 -2.26
O 1.30 -0.83 0.25
H -1.88 2.16 -4.02
O -0.18 1.63 -2.96
O 1.94 1.24 0.84
C 1.24 -1.18 1.64
C 1.62 0.45 -0.00
C 0.07 0.84 -1.88
C -1.09 0.31 -1.41
H 2.01 -0.03 -2.04
C -1.52 1.59 -3.18
H 2.12 -0.79 2.15
C -0.75 -1.50 3.22
C 1.50 0.75 -1.47
H -3.18 0.59 -2.20
C -0.02 -0.67 2.26
H -0.12 0.40 2.31
H -0.37 -2.48 3.48